Geometry and vibrations, computed (isolated molecules, Å, at the energy minimum)

C#Cc1cc(CC(C)=O)on1, C8H7NO2

Frequencies (harmonic, cm-1): 31, 42, 85, 138, 146, 154, 289, 302, 370, 452, 464, 519, 540, 579, 650, 668, 678, 702, 770, 802, 822, 861, 955, 1012, 1019, 1026, 1047, 1144, 1169, 1250, 1292, 1323, 1401, 1438, 1457, 1469, 1482, 1485, 1642, 1780, 2189, 3047, 3057, 3117, 3142, 3171, 3287, 3462
Zero-point energy: 82.8 kcal/mol
Entropy at 298.15 K (vibrations below 60 cm^-1 counted as 60): 427.3 J/(mol K)
Rotational constants (GHz): 3.047, 0.549, 0.526

18
C8H7NO2
H -1.990 0.453 0.852
H 1.914 1.096 -0.102
C -0.212 -0.672 0.245
C 0.622 -1.024 1.422
C -3.573 1.130 -2.612
H 2.884 -0.359 -0.059
H 3.379 1.064 0.906
C -1.368 0.017 0.093
C -1.572 0.025 -1.316
C 2.540 0.480 0.545
H -4.380 1.581 -3.134
C 1.728 -0.008 1.712
O 1.928 0.356 2.847
H 0.006 -1.107 2.313
O 0.252 -1.052 -0.962
C -2.648 0.616 -2.036
N -0.610 -0.608 -1.953
H 1.100 -1.988 1.238

C#Cc1cc(CC=C)on1, C8H7NO

Frequencies (harmonic, cm-1): 41, 85, 112, 150, 160, 301, 315, 448, 473, 524, 556, 581, 644, 672, 675, 701, 775, 820, 925, 927, 945, 979, 1015, 1017, 1026, 1080, 1147, 1193, 1310, 1327, 1366, 1439, 1456, 1472, 1486, 1647, 1696, 2188, 3046, 3087, 3151, 3165, 3245, 3286, 3464
Zero-point energy: 80.2 kcal/mol
Entropy at 298.15 K (vibrations below 60 cm^-1 counted as 60): 399.6 J/(mol K)
Rotational constants (GHz): 3.758, 0.717, 0.706

17
C8H7NO
H -1.329 -1.437 0.783
H -0.425 1.352 -5.266
C 0.107 0.961 -0.632
C 0.417 0.274 -1.839
H -0.419 1.890 -0.520
N 1.074 -0.844 -1.610
H -1.982 -1.982 2.422
H 0.501 1.275 2.112
C -1.276 -1.388 1.863
C 0.103 0.669 -3.170
C -0.182 1.039 -4.281
C 0.653 0.236 1.815
O 1.207 -0.912 -0.233
C 0.628 0.166 0.332
H -0.351 -0.620 3.571
H 1.649 -0.044 2.164
C -0.375 -0.635 2.488

C#Cc1cc(O)on1, C5H3NO2

Frequencies (harmonic, cm-1): 132, 144, 294, 305, 394, 463, 526, 549, 649, 673, 677, 710, 740, 773, 929, 1007, 1030, 1152, 1213, 1367, 1473, 1500, 1697, 2189, 3306, 3464, 3817
Zero-point energy: 44.6 kcal/mol
Entropy at 298.15 K (vibrations below 60 cm^-1 counted as 60): 340.6 J/(mol K)
Rotational constants (GHz): 7.823, 1.306, 1.119

11
C5H3NO2
C 0.572 -0.166 0.143
H -1.329 0.343 1.244
C 2.309 -0.713 2.038
O -0.247 0.122 -1.826
H -2.353 0.734 -2.391
C -1.217 0.372 -0.944
N 0.919 -0.229 -1.126
C 1.528 -0.466 1.155
C -0.785 0.214 0.329
O -2.404 0.723 -1.430
H 3.008 -0.933 2.807